Computed bond strengths (isolated molecules, 298.15 K, some bonds left out, machine-learned potential, ±0.02 eV):

CC#CCC(CN)C(C)C

bond  radicals formed                             bond dissociation enthalpy (eV)
C-C   [CH2]C#CC + CC(C)[CH]CN                     3.330
C-C   CC#CC[CH]C(C)C + [CH2]N                     3.510
C-N   [CH2]C(CC#CC)C(C)C + amino radical ([NH2])  3.700
C-C   CC#CC[CH]CN + isopropyl radical (C[CH]C)    3.729
C-C   CC#CCC([CH]C)CN + methyl radical ([CH3])    3.774
C-H   CC#C[CH]C(CN)C(C)C + hydrogen atom ([H])    3.818
C-H   [CH2]C#CCC(CN)C(C)C + hydrogen atom ([H])   3.951
C-H   CC#CCC([CH]N)C(C)C + hydrogen atom ([H])    3.967
C-H   CC#CCC(CN)[C](C)C + hydrogen atom ([H])     4.167
C-H   CC#CC[C](CN)C(C)C + hydrogen atom ([H])     4.245
N-H   CC#CCC(C[NH])C(C)C + hydrogen atom ([H])    4.309
C-H   [CH2]C(C)C(CN)CC#CC + hydrogen atom ([H])   4.395
C-C   [C]#CC + [CH2]C(CN)C(C)C                    5.401
C-C   methyl radical ([CH3]) + [C]#CCC(CN)C(C)C   5.438

CC(=O)C(C)CN

bond  radicals formed                          bond dissociation enthalpy (eV)
C-C   C[CH]C(C)=O + [CH2]N                     3.198
C-C   CC(=O)[CH]CN + methyl radical ([CH3])    3.565
C-C   acetyl radical (C[C]=O) + C[CH]CN        3.616
C-C   methyl radical ([CH3]) + CC([C]=O)CN     3.667
C-N   [CH2]C(C)C(C)=O + amino radical ([NH2])  3.798
C-H   C[C](CN)C(C)=O + hydrogen atom ([H])     3.917
C-H   CC(=O)C(C)[CH]N + hydrogen atom ([H])    3.993
C-H   [CH2]C(=O)C(C)CN + hydrogen atom ([H])   4.200
N-H   CC(=O)C(C)C[NH] + hydrogen atom ([H])    4.362
C-H   [CH2]C(CN)C(C)=O + hydrogen atom ([H])   4.381

CC(=O)C(CN)Cc1ccccc1

bond  radicals formed                                  bond dissociation enthalpy (eV)
C-C   CC(=O)[CH]CN + benzyl radical ([CH2]c1ccccc1)    3.051
C-C   CC(=O)[CH]Cc1ccccc1 + [CH2]N                     3.232
C-C   acetyl radical (C[C]=O) + NC[CH]Cc1ccccc1        3.658
C-C   methyl radical ([CH3]) + NCC([C]=O)Cc1ccccc1     3.659
C-N   [CH2]C(Cc1ccccc1)C(C)=O + amino radical ([NH2])  3.745
C-H   CC(=O)C([CH]c1ccccc1)CN + hydrogen atom ([H])    3.792
C-H   CC(=O)C([CH]N)Cc1ccccc1 + hydrogen atom ([H])    3.908
C-H   CC(=O)[C](CN)Cc1ccccc1 + hydrogen atom ([H])     3.934
C-H   [CH2]C(=O)C(CN)Cc1ccccc1 + hydrogen atom ([H])   4.191
N-H   CC(=O)C(C[NH])Cc1ccccc1 + hydrogen atom ([H])    4.312
C-C   [CH2]C(CN)C(C)=O + phenyl radical ([c]1ccccc1)   4.453
C-H   CC(=O)C(CN)Cc1[c]cccc1 + hydrogen atom ([H])     4.870
C-H   CC(=O)C(CN)Cc1c[c]ccc1 + hydrogen atom ([H])     4.876
C-H   CC(=O)C(CN)Cc1cc[c]cc1 + hydrogen atom ([H])     4.894

CC(=O)CCC(Br)CN

bond  radicals formed                             bond dissociation enthalpy (eV)
C-Br  CC(=O)CC[CH]CN + bromine atom ([Br])        3.172
C-C   [CH2]C(C)=O + [CH2]C(Br)CN                  3.605
C-C   CC(=O)CC[CH]Br + [CH2]N                     3.611
C-C   methyl radical ([CH3]) + NCC(Br)CC[C]=O     3.693
C-N   [CH2]C(Br)CCC(C)=O + amino radical ([NH2])  3.697
C-C   acetyl radical (C[C]=O) + [CH2]CC(Br)CN     3.698
C-C   [CH2]CC(C)=O + NC[CH]Br                     3.935
C-H   CC(=O)[CH]CC(Br)CN + hydrogen atom ([H])    3.955
C-H   CC(=O)C[CH]C(Br)CN + hydrogen atom ([H])    4.219
C-H   [CH2]C(=O)CCC(Br)CN + hydrogen atom ([H])   4.227
C-H   CC(=O)CC[C](Br)CN + hydrogen atom ([H])     4.229
N-H   CC(=O)CCC(Br)C[NH] + hydrogen atom ([H])    4.417

CC(=O)CCC(CN)C1CO1

bond  radicals formed                                bond dissociation enthalpy (eV)
C-C   CC(=O)CC[CH]C1CO1 + [CH2]N                     3.483
C-C   acetyl radical (C[C]=O) + [CH2]CC(CN)C1CO1     3.687
C-C   [CH2]C(C)=O + [CH2]C(CN)C1CO1                  3.705
C-C   methyl radical ([CH3]) + NCC(CC[C]=O)C1CO1     3.707
C-N   [CH2]C(CCC(C)=O)C1CO1 + amino radical ([NH2])  3.719
C-C   [CH2]CC(C)=O + NC[CH]C1CO1                     3.778
C-H   CC(=O)[CH]CC(CN)C1CO1 + hydrogen atom ([H])    3.970
C-H   CC(=O)CCC([CH]N)C1CO1 + hydrogen atom ([H])    3.982
C-H   CC(=O)CC[C](CN)C1CO1 + hydrogen atom ([H])     4.142
C-C   CC(=O)CC[CH]CN + [CH]1CO1                      4.172
C-H   [CH2]C(=O)CCC(CN)C1CO1 + hydrogen atom ([H])   4.205
N-H   CC(=O)CCC(C[NH])C1CO1 + hydrogen atom ([H])    4.313
C-H   CC(=O)C[CH]C(CN)C1CO1 + hydrogen atom ([H])    4.327
C-H   CC(=O)CCC(CN)[C]1CO1 + hydrogen atom ([H])     4.455
C-H   CC(=O)CCC(CN)C1[CH]O1 + hydrogen atom ([H])    4.508

CC(=O)NC(C)CN

bond  radicals formed                           bond dissociation enthalpy (eV)
C-C   C[CH]NC(C)=O + [CH2]N                     3.393
C-C   CC(=O)N[CH]CN + methyl radical ([CH3])    3.614
C-N   [CH2]C(C)NC(C)=O + amino radical ([NH2])  3.816
C-C   methyl radical ([CH3]) + CC(CN)N[C]=O     3.819
C-H   CC(=O)NC(C)[CH]N + hydrogen atom ([H])    3.987
C-H   C[C](CN)NC(C)=O + hydrogen atom ([H])     4.051
C-N   acetyl radical (C[C]=O) + CC([NH])CN      4.223
C-N   CC([NH])=O + C[CH]CN                      4.256
C-H   [CH2]C(=O)NC(C)CN + hydrogen atom ([H])   4.266
N-H   CC(=O)NC(C)C[NH] + hydrogen atom ([H])    4.346
C-H   [CH2]C(CN)NC(C)=O + hydrogen atom ([H])   4.441
N-H   CC(=O)[N]C(C)CN + hydrogen atom ([H])     4.689

CC(=O)NCC(CN)CCO

bond  radicals formed                                bond dissociation enthalpy (eV)
C-C   CC(=O)NC[CH]CCO + [CH2]N                       3.536
C-C   [CH2]NC(C)=O + NC[CH]CCO                       3.569
C-N   [CH2]C(CCO)CNC(C)=O + amino radical ([NH2])    3.758
C-C   [CH2]C(CN)CNC(C)=O + [CH2]O                    3.819
C-C   methyl radical ([CH3]) + NCC(CCO)CN[C]=O       3.904
C-C   CC(=O)NC[CH]CN + [CH2]CO                       3.981
C-H   CC(=O)NCC([CH]N)CCO + hydrogen atom ([H])      4.028
C-H   CC(=O)NCC(CN)C[CH]O + hydrogen atom ([H])      4.078
C-H   CC(=O)N[CH]C(CN)CCO + hydrogen atom ([H])      4.102
C-O   [CH2]CC(CN)CNC(C)=O + hydroxyl radical ([OH])  4.125
C-H   CC(=O)NC[C](CN)CCO + hydrogen atom ([H])       4.128
C-N   CC([NH])=O + [CH2]C(CN)CCO                     4.207
C-H   [CH2]C(=O)NCC(CN)CCO + hydrogen atom ([H])     4.268
C-N   acetyl radical (C[C]=O) + [NH]CC(CN)CCO        4.292
C-H   CC(=O)NCC([CH]CO)CN + hydrogen atom ([H])      4.301
N-H   CC(=O)NCC(C[NH])CCO + hydrogen atom ([H])      4.321
O-H   CC(=O)NCC(CN)CC[O] + hydrogen atom ([H])       4.601
N-H   CC(=O)[N]CC(CN)CCO + hydrogen atom ([H])       4.647